## Computed deprotonation enthalpies (gas phase, 298.15 K, ±0.02 eV)

### CS(=O)(=O)OCCc1ccco1

ion formed,atom,deprotonation enthalpy (eV)
[CH2-]S(=O)(=O)OCCc1ccco1,C,15.628

### CSC(C)OS(C)(=O)=O

ion formed,atom,deprotonation enthalpy (eV)
[CH2-]S(=O)(=O)OC(C)SC,C,15.509

### C[Si](C)(C)CCOS(C)(=O)=O

ion formed,atom,deprotonation enthalpy (eV)
[CH2-]S(=O)(=O)OCC[Si](C)(C)C,C,15.642

### Cc1ccc(C(C)OS(C)(=O)=O)cc1

ion formed,atom,deprotonation enthalpy (eV)
[CH2-]S(=O)(=O)OC(C)c1ccc(C)cc1,C,15.729

### Cc1ccc(CCOS(C)(=O)=O)cc1

ion formed,atom,deprotonation enthalpy (eV)
[CH2-]S(=O)(=O)OCCc1ccc(C)cc1,C,15.691

### C#CCCCO[N+](=O)[O-]

ion formed,atom,deprotonation enthalpy (eV)
[C-]#CCCCO[N+](=O)[O-],C,16.114